Calculated positions (bohr), displacements from the relaxed shape (bohr), forces (hartree/bohr, ±0.00018) and work on the way back, half of force times distance (hartree), a distorted molecule. Atoms in the order of the SMILES, hydrogens last

**C#CCCN(C)/C=C/[Si](C)(C)C**

atom x y z dx dy dz Fx Fy Fz work
C1 7.689 7.135 -1.765 0.000 0.000 0.000 0.0005 0.0003 -0.0003 0.0000
C2 6.011 5.967 -0.761 0.000 0.000 0.000 -0.0004 -0.0002 0.0003 0.0000
C3 3.898 4.590 0.354 0.000 0.000 0.000 0.0002 0.0001 -0.0006 0.0000
C4 1.520 4.794 -1.299 0.000 0.000 0.000 -0.0002 0.0007 0.0002 0.0000
N5 -0.628 3.453 -0.274 0.000 0.000 0.000 0.0021 0.0005 -0.0023 0.0000
C6 -1.762 4.488 1.981 0.000 0.000 0.000 0.0004 0.0005 -0.0009 0.0000
C7 -0.673 0.867 -0.580 0.000 0.000 0.000 -0.0223 -0.0112 0.0308 0.0000
C8 -1.958 -0.793 1.006 -0.078 0.054 0.134 0.0589 -0.0253 -0.0958 0.0094
Si9 -1.935 -4.255 0.114 0.000 0.000 0.000 -0.0043 0.0127 0.0089 0.0000
C10 -5.260 -5.338 -0.411 0.000 0.000 0.000 0.0000 -0.0006 -0.0003 0.0000
C11 -0.036 -4.860 -2.807 0.000 0.000 0.000 0.0004 0.0028 0.0006 0.0000
C12 -0.577 -6.108 2.800 0.000 0.000 0.000 0.0002 -0.0018 -0.0004 0.0000
H13 9.187 8.154 -2.626 0.000 0.000 0.000 -0.0001 -0.0001 0.0001 0.0000
H14 3.505 5.337 2.234 0.000 0.000 0.000 -0.0001 0.0001 0.0004 0.0000
H15 4.397 2.601 0.580 0.000 0.000 0.000 -0.0001 0.0000 0.0001 0.0000
H16 1.021 6.779 -1.534 0.000 0.000 0.000 0.0001 0.0000 0.0000 0.0000
H17 1.931 4.038 -3.169 0.000 0.000 0.000 0.0001 -0.0001 -0.0003 0.0000
H18 -0.841 3.825 3.714 0.000 0.000 0.000 0.0002 -0.0004 0.0001 0.0000
H19 -3.745 3.948 2.070 0.000 0.000 0.000 -0.0002 -0.0002 -0.0001 0.0000
H20 -1.644 6.539 1.906 0.000 0.000 0.000 0.0000 -0.0001 0.0001 0.0000
H21 0.367 0.258 -2.242 0.000 0.000 0.000 -0.0021 -0.0033 0.0024 0.0000
H22 -2.867 -0.176 2.541 0.000 0.000 0.000 -0.0335 0.0260 0.0575 0.0000
H23 -5.339 -7.367 -0.768 0.000 0.000 0.000 -0.0003 -0.0006 -0.0003 0.0000
H24 -6.430 -4.947 1.244 0.000 0.000 0.000 0.0005 0.0000 -0.0002 0.0000
H25 -6.110 -4.369 -2.019 0.000 0.000 0.000 0.0000 -0.0001 0.0000 0.0000
H26 1.932 -4.292 -2.567 0.000 0.000 0.000 -0.0001 -0.0001 -0.0002 0.0000
H27 -0.802 -3.857 -4.436 0.000 0.000 0.000 0.0001 0.0000 -0.0001 0.0000
H28 -0.051 -6.873 -3.251 0.000 0.000 0.000 -0.0004 -0.0001 0.0006 0.0000
H29 -1.637 -5.775 4.538 0.000 0.000 0.000 0.0000 0.0002 -0.0003 0.0000
H30 1.383 -5.576 3.151 0.000 0.000 0.000 0.0002 0.0000 0.0000 0.0000
H31 -0.631 -8.134 2.413 0.000 0.000 0.000 0.0002 0.0001 0.0003 0.0000

Sum of the work: 0.0094 hartree. Energy above the relaxed shape: 0.0089 hartree